Computed reaction energies (isolated molecules, 298.15 K, machine-learned potential, ±1 kcal/mol)

| reaction | type | ΔH (kcal/mol) | Gibbs energy of reaction (kcal/mol) |
| --- | --- | --- | --- |
| CC(=O)OCNC(=O)c1cccc(Br)c1 + O ⇌ CC(=O)O + O=C(NCO)c1cccc(Br)c1 | hydrolysis of the C(=O)-O bond | 2.4 | 0.5 |
| CC(=O)OCNC(=O)c1cccc(Br)c1 + O[N+](=O)[O-] ⇌ CC(=O)OCNC(=O)c1ccc([N+](=O)[O-])c(Br)c1 + O | nitration of the aromatic ring with nitric acid | -22.4 | -20.9 |
| CC(=O)OCNC(=O)c1cccc(Br)c1 + ClCl ⇌ CC(=O)OCNC(=O)c1cc(Br)ccc1Cl + Cl | chlorination of the aromatic ring | -26.3 | -25.6 |
| CC(=O)OCNC(=O)c1cccc(Br)c1 + Cl ⇌ CC(=O)OCNC(=O)c1cccc(Cl)c1 + Br | exchange of bromine for chlorine | 1.0 | 0.9 |
| CC(=O)OCNC(=O)c1cccc(C#N)c1 + C ⇌ CC + N#Cc1cccc(C(=O)NCOC=O)c1 | exchange of groups with methane | 10.6 | 10.3 |
| CC(=O)OCNC(=O)c1cccc(C#N)c1 + ClCl ⇌ CC(=O)OC(Cl)NC(=O)c1cccc(C#N)c1 + Cl | chlorination of a saturated carbon | -26.7 | -25.8 |
| CC(=O)OCNC(=O)c1cccc(C#N)c1 + O ⇌ CC(=O)OCN + N#Cc1cccc(C(=O)O)c1 | hydrolysis of the C(=O)-N bond | 4.3 | 1.8 |
| CC(=O)OCNC(=O)c1cccc(C#N)c1 + O ⇌ CC(=O)O + N#Cc1cccc(C(=O)NCO)c1 | hydrolysis of the C(=O)-O bond | 2.4 | 0.6 |
| CC(=O)OCNC(=O)c1cccc(C(C)(C)C)c1 + C ⇌ CC + CC(C)(C)c1cccc(C(=O)NCOC=O)c1 | exchange of groups with methane | 10.4 | 10.0 |
| CC(=O)OCNC(=O)c1cccc(C(C)(C)C)c1 + O[N+](=O)[O-] ⇌ CC(=O)OCNC(=O)c1cc([N+](=O)[O-])cc(C(C)(C)C)c1 + O | nitration of the aromatic ring with nitric acid | -30.3 | -28.7 |
| CC(=O)OCNC(=O)c1cccc(C(C)(C)C)c1 + C ⇌ CC(=O)OCNC=O + Cc1cccc(C(C)(C)C)c1 | exchange of groups with methane | 9.5 | 5.7 |
| CC(=O)OCNC(=O)c1cccc(C(C)(C)C)c1 + O[N+](=O)[O-] ⇌ CC(=O)OCNC(=O)c1cccc(C(C)(C)C)c1[N+](=O)[O-] + O | nitration of the aromatic ring with nitric acid | -20.3 | -17.8 |
| CC(=O)OCNC(=O)c1cccc(C(C)=O)c1 + NO ⇌ CC(=O)OCNC(=O)c1cccc(C(C)=NO)c1 + O | oxime formation | -10.1 | -8.9 |
| CC(=O)OCNC(=O)c1cccc(C(C)=O)c1 + C#N ⇌ CC(=O)OCNC(=O)c1cccc(C(C)(O)C#N)c1 | addition of hydrogen cyanide to the carbonyl group | -7.5 | 4.2 |
| CC(=O)OCNC(=O)c1cccc(C(C)=O)c1 + ClCl ⇌ CC(=O)OCNC(=O)c1cccc(C(=O)CCl)c1 + Cl | chlorination of a saturated carbon | -23.9 | -22.9 |
| CC(=O)OCNC(=O)c1cccc(C(C)=O)c1 + ClCl ⇌ CC(=O)OCNC(=O)c1cc(Cl)cc(C(C)=O)c1 + Cl | chlorination of the aromatic ring | -28.0 | -27.3 |
| CC(=O)OCNC(=O)c1cccc(C(F)(F)F)c1 + O ⇌ CC(=O)O + O=C(NCO)c1cccc(C(F)(F)F)c1 | hydrolysis of the C(=O)-O bond | 2.7 | 0.8 |
| CC(=O)OCNC(=O)c1cccc(C(F)(F)F)c1 + O[N+](=O)[O-] ⇌ CC(=O)OCNC(=O)c1ccc([N+](=O)[O-])c(C(F)(F)F)c1 + O | nitration of the aromatic ring with nitric acid | -21.0 | -19.3 |
| CC(=O)OCNC(=O)c1cccc(C(F)(F)F)c1 + O ⇌ CC(=O)OCN + O=C(O)c1cccc(C(F)(F)F)c1 | hydrolysis of the C(=O)-N bond | 4.3 | 1.6 |
| CC(=O)OCNC(=O)c1cccc(C(F)(F)F)c1 + C ⇌ CC(=O)OCNC(=O)c1cccc(C)c1 + FC(F)F | exchange of groups with methane | 4.4 | 1.7 |
| CC(=O)OCNC(=O)c1cccc(C)c1 + C ⇌ CC + Cc1cccc(C(=O)NCOC=O)c1 | exchange of groups with methane | 10.4 | 10.1 |
| CC(=O)OCNC(=O)c1cccc(C)c1 + O[N+](=O)[O-] ⇌ CC(=O)OCNC(=O)c1cc(C)cc([N+](=O)[O-])c1 + O | nitration of the aromatic ring with nitric acid | -30.0 | -28.3 |
| CC(=O)OCNC(=O)c1cccc(C)c1 + ClCl ⇌ Cc1cccc(C(=O)NCOC(=O)CCl)c1 + Cl | chlorination of a saturated carbon | -22.9 | -21.7 |
| CC(=O)OCNC(=O)c1cccc(C)c1 + O ⇌ CC(=O)OCN + Cc1cccc(C(=O)O)c1 | hydrolysis of the C(=O)-N bond | 4.2 | 1.8 |
| CC(=O)OCNC(=O)c1cccc(CN)c1 + ClCl ⇌ CC(=O)OCNC(=O)c1cccc(C(N)Cl)c1 + Cl | chlorination of a saturated carbon | -33.7 | -32.5 |
| CC(=O)OCNC(=O)c1cccc(CN)c1 + ClCl ⇌ CC(=O)OCNC(=O)c1cc(CN)ccc1Cl + Cl | chlorination of the aromatic ring | -26.5 | -25.9 |
| CC(=O)OCNC(=O)c1cccc(CN)c1 + ClCl ⇌ CC(=O)OC(Cl)NC(=O)c1cccc(CN)c1 + Cl | chlorination of a saturated carbon | -26.8 | -26.0 |
| CC(=O)OCNC(=O)c1cccc(CN)c1 + O[N+](=O)[O-] ⇌ CC(=O)OCNC(=O)c1cc(CN)ccc1[N+](=O)[O-] + O | nitration of the aromatic ring with nitric acid | -25.0 | -23.4 |
| CC(=O)OCNC(=O)c1cccc(F)c1 + O ⇌ CC(=O)OCN + O=C(O)c1cccc(F)c1 | hydrolysis of the C(=O)-N bond | 4.4 | 1.9 |
| CC(=O)OCNC(=O)c1cccc(F)c1 + O[N+](=O)[O-] ⇌ CC(=O)OCNC(=O)c1cccc(F)c1[N+](=O)[O-] + O | nitration of the aromatic ring with nitric acid | -19.0 | -17.6 |
| CC(=O)OCNC(=O)c1cccc(F)c1 + O ⇌ CC(=O)O + O=C(NCO)c1cccc(F)c1 | hydrolysis of the C(=O)-O bond | 2.5 | 0.8 |
| CC(=O)OCNC(=O)c1cccc(F)c1 + O[N+](=O)[O-] ⇌ CC(=O)OCNC(=O)c1cc(F)ccc1[N+](=O)[O-] + O | nitration of the aromatic ring with nitric acid | -25.1 | -22.9 |
| CC(=O)OCNC(=O)c1cccc(S(C)(=O)=O)c1 + O ⇌ CC(=O)OCN + CS(=O)(=O)c1cccc(C(=O)O)c1 | hydrolysis of the C(=O)-N bond | 4.5 | 1.9 |
| CC(=O)OCNC(=O)c1cccc(S(C)(=O)=O)c1 + O[N+](=O)[O-] ⇌ CC(=O)OCNC(=O)c1cccc(S(C)(=O)=O)c1[N+](=O)[O-] + O | nitration of the aromatic ring with nitric acid | -19.3 | -17.2 |
| CC(=O)OCNC(=O)c1cccc(S(C)(=O)=O)c1 + ClCl ⇌ CC(=O)OCNC(=O)c1cc(S(C)(=O)=O)ccc1Cl + Cl | chlorination of the aromatic ring | -25.7 | -25.0 |
| CC(=O)OCNC(=O)c1cccc(S(C)(=O)=O)c1 + ClCl ⇌ CC(=O)OCNC(=O)c1cccc(S(=O)(=O)CCl)c1 + Cl | chlorination of a saturated carbon | -23.2 | -22.2 |
| CC(=O)OCNC(=O)c1cccc([N+](=O)[O-])c1 + ClCl ⇌ O=C(CCl)OCNC(=O)c1cccc([N+](=O)[O-])c1 + Cl | chlorination of a saturated carbon | -22.5 | -21.4 |
| CC(=O)OCNC(=O)c1cccc([N+](=O)[O-])c1 + ClCl ⇌ CC(=O)OCNC(=O)c1cc(Cl)cc([N+](=O)[O-])c1 + Cl | chlorination of the aromatic ring | -27.5 | -26.8 |
| CC(=O)OCNC(=O)c1cccc([N+](=O)[O-])c1 + C ⇌ CC(=O)OCNC=O + Cc1cccc([N+](=O)[O-])c1 | exchange of groups with methane | 7.5 | 3.8 |
| CC(=O)OCNC(=O)c1cccc([N+](=O)[O-])c1 + O ⇌ CC(=O)O + O=C(NCO)c1cccc([N+](=O)[O-])c1 | hydrolysis of the C(=O)-O bond | 2.4 | 0.5 |
| CC(=O)Oc1cccc(C(=O)NCC(=O)O)c1 + CN ⇌ CNC(=O)CNC(=O)c1cccc(OC(C)=O)c1 + O | condensation of the acid with methylamine | -8.0 | -6.6 |
| CC(=O)Oc1cccc(C(=O)NCC(=O)O)c1 ⇌ CNC(=O)c1cccc(OC(C)=O)c1 + O=C=O | loss of carbon dioxide | -5.5 | -16.8 |
| CC(=O)Oc1cccc(C(=O)NCC(=O)O)c1 + ClCl ⇌ CC(=O)Oc1ccc(Cl)c(C(=O)NCC(=O)O)c1 + Cl | chlorination of the aromatic ring | -26.2 | -25.4 |
| CC(=O)Oc1cccc(C(=O)NCC(=O)O)c1 + ClCl ⇌ O=C(O)CNC(=O)c1cccc(OC(=O)CCl)c1 + Cl | chlorination of a saturated carbon | -22.2 | -21.0 |
| CC(=O)Oc1cccc(C(=O)NCC2CC2)c1 + O ⇌ CC(=O)Oc1cccc(C(=O)O)c1 + NCC1CC1 | hydrolysis of the C(=O)-N bond | 6.4 | 4.8 |
| CC(=O)Oc1cccc(C(=O)NCC2CC2)c1 + [H][H] ⇌ CCCCNC(=O)c1cccc(OC(C)=O)c1 | opening of the three-membered ring with hydrogen | -35.5 | -27.3 |
| CC(=O)Oc1cccc(C(=O)NCC2CC2)c1 + O[N+](=O)[O-] ⇌ CC(=O)Oc1cccc(C(=O)NCC2CC2)c1[N+](=O)[O-] + O | nitration of the aromatic ring with nitric acid | -22.6 | -20.6 |
| CC(=O)Oc1cccc(C(=O)NCC2CC2)c1 + [H][H] ⇌ CC(=O)Oc1cccc(C(=O)NCC(C)C)c1 | opening of the three-membered ring with hydrogen | -38.0 | -29.7 |